**Geometry and vibrations (calculated, isolated molecules, Å, at the energy minimum)**

CNC[C@@](C)(n1nnc(Cl)n1)[C@@](O)(Br)N(C)C, C8H16BrClN6O

33
CNC[C@@](C)(n1nnc(Cl)n1)[C@@](O)(Br)N(C)C C8H16BrClN6O
C -2.2224 -2.5327 0.4813
N -1.1801 -1.5421 0.6983
C -1.2967 -0.4696 -0.2622
C -0.3400 0.7210 -0.1368
C -0.6387 1.6442 -1.3257
N -0.6760 1.4663 1.0944
N -0.0734 2.5964 1.4146
N -0.5531 2.9774 2.5736
C -1.4494 2.0329 2.9004
Cl -2.3645 2.0703 4.3196
N -1.5559 1.0668 1.9984
C 1.2145 0.4585 -0.1408
O 1.8995 1.6348 -0.2224
Br 1.7174 -0.3229 1.7656
N 1.6435 -0.3805 -1.1698
C 1.4280 -1.8167 -1.0166
C 3.0010 -0.1286 -1.6503
H -3.2335 -2.1058 0.4735
H -2.1690 -3.2882 1.2612
H -2.0595 -3.0258 -0.4782
H -1.2533 -1.1668 1.6335
H -2.3063 -0.0335 -0.2700
H -1.1301 -0.8814 -1.2609
H -0.1497 2.6056 -1.2113
H -1.7136 1.7982 -1.4034
H -0.2734 1.1698 -2.2331
H 1.5423 2.2477 0.4400
H 1.3416 -2.2621 -2.0067
H 2.2807 -2.2651 -0.4977
H 0.5436 -2.0245 -0.4247
H 3.7403 -0.3152 -0.8650
H 3.1067 0.8887 -2.0059
H 3.1795 -0.8169 -2.4728

Harmonic vibrations (cm^-1): 33, 48, 68, 93, 98, 114, 144, 154, 178, 190, 201, 217, 231, 238, 248, 274, 284, 298, 308, 339, 354, 383, 402, 419, 443, 469, 514, 555, 581, 619, 673, 700, 716, 735, 765, 814, 926, 961, 1003, 1022, 1040, 1059, 1086, 1090, 1107, 1129, 1144, 1152, 1171, 1190, 1198, 1213, 1230, 1240, 1266, 1306, 1331, 1348, 1367, 1378, 1403, 1418, 1446, 1450, 1456, 1464, 1491, 1497, 1498, 1499, 1502, 1507, 1513, 1518, 1525, 1532, 1544, 2960, 2973, 3010, 3014, 3058, 3062, 3066, 3089, 3114, 3130, 3146, 3161, 3172, 3176, 3557, 3636
Zero-point energy: 166.5 kcal/mol
Entropy at 298.15 K (vibrations below 60 cm^-1 counted as 60): 576.0 J/(mol K)
Rotational constants (GHz): 0.509, 0.255, 0.237

CNC[C@@H](C)/C(=N\c1cc(C)cs1)c1nnsn1, C11H15N5S2

33
CNC[C@@H](C)/C(=N\c1cc(C)cs1)c1nnsn1 C11H15N5S2
C -2.6897 -0.4151 1.2450
N -2.6882 0.9572 0.7591
C -2.4923 1.0633 -0.6772
C -1.0727 0.6505 -1.0737
C -0.7847 1.0222 -2.5292
C -0.0359 1.2111 -0.1287
N 0.9990 0.6225 0.3443
C 1.4320 -0.6597 0.0849
C 2.4069 -1.2452 0.8569
C 2.7759 -2.5504 0.4403
C 3.8022 -3.3930 1.1315
C 2.0853 -2.9308 -0.6774
S 0.9738 -1.7434 -1.2114
C -0.1901 2.6092 0.3337
N 0.2719 3.0013 1.5720
N 0.0575 4.2515 1.7816
S -0.6964 4.9098 0.4508
N -0.7509 3.5425 -0.4113
H -1.6850 -0.8333 1.1866
H -2.9863 -0.4246 2.2912
H -3.3651 -1.0723 0.6810
H -3.5571 1.4056 1.0119
H -2.6675 2.0970 -0.9716
H -3.1869 0.4292 -1.2489
H -1.0189 -0.4342 -0.9795
H -1.5299 0.5665 -3.1817
H -0.8235 2.1022 -2.6602
H 0.1974 0.6684 -2.8397
H 2.8364 -0.7202 1.6972
H 3.4845 -3.6377 2.1448
H 3.9667 -4.3242 0.5937
H 4.7538 -2.8671 1.2026
H 2.1774 -3.8585 -1.2187

Harmonic vibrations (cm^-1): 18, 39, 50, 60, 76, 84, 109, 117, 152, 163, 187, 201, 226, 235, 245, 258, 269, 348, 353, 368, 402, 456, 529, 535, 544, 554, 600, 601, 630, 636, 680, 717, 750, 770, 794, 814, 867, 873, 875, 897, 932, 964, 978, 989, 1011, 1014, 1064, 1090, 1120, 1133, 1148, 1174, 1191, 1194, 1215, 1222, 1242, 1292, 1330, 1366, 1385, 1398, 1408, 1413, 1426, 1452, 1462, 1489, 1493, 1501, 1501, 1504, 1510, 1512, 1515, 1524, 1598, 1664, 2947, 2969, 3039, 3041, 3068, 3078, 3102, 3107, 3115, 3128, 3129, 3130, 3218, 3233, 3548
Zero-point energy: 162.1 kcal/mol
Entropy at 298.15 K (vibrations below 60 cm^-1 counted as 60): 585.1 J/(mol K)
Rotational constants (GHz): 0.605, 0.203, 0.181

CNC[C@@H](C)[C@@H]1CC[C@@H]2C[C@@H]3CCC[C@]231, C14H25N

40
CNC[C@@H](C)[C@@H]1CC[C@@H]2C[C@@H]3CCC[C@]231 C14H25N
C 1.9110 -1.3570 -2.9190
N 1.1434 -0.2743 -2.3253
C 1.8184 0.2838 -1.1622
C 1.0675 1.4723 -0.5656
C 1.1203 2.6796 -1.4972
C -0.3786 1.1133 -0.2313
C -1.1024 2.1847 0.6684
C -2.2070 1.4609 1.5228
C -2.1594 0.0877 0.8777
C -2.3113 -1.4145 1.2083
C -1.0798 -1.6329 0.2545
C 0.0322 -2.5272 0.7567
C 0.5176 -1.8175 2.0284
C 0.2133 -0.3135 1.8306
C -0.6912 -0.1469 0.5780
H 1.3443 -1.8085 -3.7309
H 2.8342 -0.9550 -3.3360
H 2.1831 -2.1449 -2.2026
H 0.2442 -0.6351 -2.0331
H 2.8087 0.6154 -1.4868
H 1.9822 -0.4793 -0.3846
H 1.5849 1.7397 0.3614
H 0.6002 3.5340 -1.0646
H 2.1518 2.9767 -1.6893
H 0.6562 2.4379 -2.4528
H -0.9255 1.0460 -1.1777
H -1.5344 2.9762 0.0579
H -0.3655 2.6540 1.3233
H -3.1722 1.9584 1.4446
H -1.9281 1.4396 2.5755
H -2.6358 0.1977 -0.1032
H -3.2476 -1.8956 0.9355
H -2.0638 -1.6646 2.2385
H -1.3995 -1.8212 -0.7711
H -0.2912 -3.5505 0.9497
H 0.8285 -2.5672 0.0091
H -0.0182 -2.2016 2.8954
H 1.5769 -1.9929 2.2115
H -0.2474 0.1060 2.7254
H 1.1402 0.2362 1.6802

Harmonic vibrations (cm^-1): 44, 70, 94, 105, 128, 166, 186, 197, 222, 230, 251, 258, 288, 317, 344, 380, 401, 479, 495, 541, 592, 635, 640, 668, 741, 777, 793, 807, 827, 873, 887, 897, 908, 931, 932, 941, 967, 979, 983, 1004, 1016, 1041, 1065, 1074, 1079, 1094, 1108, 1123, 1135, 1140, 1158, 1162, 1184, 1200, 1207, 1230, 1235, 1241, 1247, 1251, 1268, 1280, 1294, 1298, 1307, 1314, 1325, 1329, 1340, 1344, 1361, 1371, 1392, 1410, 1413, 1433, 1459, 1486, 1488, 1491, 1494, 1499, 1499, 1503, 1510, 1515, 1517, 1523, 1524, 2938, 2957, 2993, 3010, 3023, 3031, 3034, 3040, 3043, 3054, 3062, 3066, 3070, 3072, 3074, 3082, 3093, 3096, 3107, 3114, 3116, 3119, 3120, 3132, 3524
Zero-point energy: 232.9 kcal/mol
Entropy at 298.15 K (vibrations below 60 cm^-1 counted as 60): 502.2 J/(mol K)
Rotational constants (GHz): 0.768, 0.558, 0.400

CNC[C@@H](C)[C@H]1CC[C@@H]2C[C@@H]3CCC[C@@]231, C14H25N

40
CNC[C@@H](C)[C@H]1CC[C@@H]2C[C@@H]3CCC[C@@]231 C14H25N
C -0.7677 -3.6662 2.0882
N -1.2621 -2.3116 1.9074
C -0.2303 -1.4192 1.4004
C -0.7833 -0.0162 1.1652
C -1.1426 0.6587 2.4857
C 0.1702 0.8594 0.3333
C 1.5785 0.9397 0.9853
C 2.5291 0.1484 0.0825
C 1.9376 0.3418 -1.2943
C 1.8487 1.8295 -1.7953
C 0.3988 1.4899 -2.1935
C -1.0085 2.0490 -2.2183
C -1.8055 0.6994 -2.0848
C -0.7846 -0.4390 -1.7159
C 0.3721 0.3799 -1.1492
H -0.0131 -3.6684 2.8746
H -0.3095 -4.0887 1.1837
H -1.5809 -4.3172 2.4026
H -2.0337 -2.3228 1.2517
H 0.5656 -1.3820 2.1498
H 0.2270 -1.8064 0.4772
H -1.7160 -0.1253 0.6036
H -1.6654 1.5994 2.3092
H -1.7825 0.0090 3.0795
H -0.2503 0.8787 3.0734
H -0.2692 1.8606 0.3321
H 1.9053 1.9766 1.0503
H 1.5767 0.5580 2.0050
H 2.5177 -0.9123 0.3437
H 3.5592 0.4992 0.1578
H 2.3161 -0.3278 -2.0655
H 1.9328 2.5353 -0.9720
H 2.5222 2.1293 -2.5950
H 0.5149 0.9602 -3.1466
H -1.2655 2.5819 -3.1321
H -1.2162 2.7077 -1.3759
H -2.5663 0.7867 -1.3093
H -2.3246 0.4617 -3.0123
H -1.2368 -1.1816 -1.0626
H -0.4577 -0.9549 -2.6195

Harmonic vibrations (cm^-1): 45, 58, 97, 121, 134, 178, 196, 217, 231, 238, 260, 282, 314, 348, 372, 397, 442, 475, 489, 516, 593, 619, 661, 674, 760, 773, 798, 805, 827, 862, 875, 903, 909, 910, 938, 942, 968, 986, 991, 1001, 1026, 1034, 1055, 1059, 1085, 1092, 1108, 1125, 1128, 1152, 1159, 1165, 1182, 1187, 1192, 1212, 1233, 1239, 1242, 1251, 1255, 1271, 1297, 1301, 1304, 1315, 1322, 1325, 1333, 1344, 1353, 1364, 1381, 1408, 1417, 1441, 1459, 1485, 1490, 1491, 1498, 1500, 1501, 1513, 1515, 1519, 1522, 1524, 1527, 2948, 2964, 2988, 3022, 3029, 3033, 3036, 3042, 3053, 3057, 3064, 3066, 3071, 3078, 3084, 3090, 3094, 3101, 3108, 3112, 3120, 3121, 3127, 3136, 3508
Zero-point energy: 233.2 kcal/mol
Entropy at 298.15 K (vibrations below 60 cm^-1 counted as 60): 496.7 J/(mol K)
Rotational constants (GHz): 0.894, 0.438, 0.388

CNC[C@@H](C)[C@@H]1CCCO1, C8H17NO

27
CNC[C@@H](C)[C@@H]1CCCO1 C8H17NO
C 0.2760 -1.6458 3.1937
N -0.3338 -1.0089 2.0414
C 0.2932 0.2641 1.7348
C -0.2676 0.9046 0.4683
C 0.0446 2.3980 0.4559
C 0.2907 0.2672 -0.7958
C -0.3072 0.7837 -2.0995
C -0.1230 -0.4078 -3.0309
C -0.4136 -1.5666 -2.0919
O 0.0465 -1.1496 -0.8055
H 1.3602 -1.7952 3.0919
H -0.1904 -2.6134 3.3676
H 0.1092 -1.0306 4.0788
H -0.2527 -1.6048 1.2283
H 1.3905 0.1816 1.6347
H 0.1110 0.9334 2.5806
H -1.3511 0.7547 0.4726
H -0.3764 2.8916 -0.4188
H 1.1237 2.5657 0.4491
H -0.3621 2.8823 1.3423
H 1.3790 0.4166 -0.8049
H 0.1816 1.6879 -2.4545
H -1.3698 0.9955 -1.9578
H 0.9076 -0.4555 -3.3831
H -0.7841 -0.3926 -3.8946
H 0.1044 -2.4855 -2.3613
H -1.4866 -1.7706 -2.0411

Harmonic vibrations (cm^-1): 35, 56, 94, 130, 180, 187, 216, 248, 255, 328, 331, 378, 479, 518, 579, 666, 837, 855, 890, 901, 914, 948, 951, 973, 984, 1011, 1044, 1092, 1107, 1120, 1136, 1165, 1182, 1191, 1206, 1212, 1234, 1270, 1281, 1314, 1316, 1338, 1351, 1364, 1391, 1405, 1412, 1421, 1458, 1490, 1498, 1503, 1504, 1506, 1511, 1520, 1528, 1538, 2905, 2957, 2973, 3022, 3030, 3033, 3040, 3044, 3060, 3063, 3095, 3105, 3116, 3117, 3121, 3126, 3542
Zero-point energy: 155.7 kcal/mol
Entropy at 298.15 K (vibrations below 60 cm^-1 counted as 60): 436.3 J/(mol K)
Rotational constants (GHz): 1.978, 0.872, 0.637

CNC[C@@H](C)[C@H]1CCCO1, C8H17NO

27
CNC[C@@H](C)[C@H]1CCCO1 C8H17NO
C 0.7459 3.0298 -1.5181
N 0.5211 2.0310 -0.4861
C 1.2297 0.7919 -0.7717
C 1.0292 -0.2576 0.3167
C 1.6830 0.1497 1.6326
C -0.4428 -0.5720 0.5234
C -1.2090 -1.0033 -0.7161
C -2.3409 -1.8200 -0.1037
C -1.6226 -2.5327 1.0353
O -0.5530 -1.6750 1.4358
H 1.8088 3.2349 -1.7032
H 0.3069 2.6833 -2.4535
H 0.2553 3.9607 -1.2420
H 0.8426 2.3979 0.3999
H 2.3102 0.9568 -0.9099
H 0.8489 0.4120 -1.7229
H 1.5040 -1.1799 -0.0321
H 1.5959 -0.6528 2.3612
H 2.7397 0.3784 1.4900
H 1.1970 1.0291 2.0593
H -0.9364 0.3001 0.9649
H -1.5500 -0.1535 -1.3032
H -0.5770 -1.6373 -1.3435
H -2.8099 -2.5122 -0.7996
H -3.1090 -1.1536 0.2897
H -1.2030 -3.4851 0.7013
H -2.2647 -2.7206 1.8954

Harmonic vibrations (cm^-1): 34, 57, 90, 101, 180, 183, 231, 234, 251, 322, 331, 397, 453, 559, 618, 673, 793, 840, 883, 900, 913, 945, 950, 968, 976, 1002, 1044, 1077, 1097, 1120, 1135, 1150, 1189, 1192, 1202, 1221, 1232, 1266, 1281, 1312, 1323, 1344, 1359, 1365, 1388, 1393, 1414, 1433, 1460, 1487, 1489, 1498, 1501, 1504, 1519, 1520, 1529, 1539, 2935, 2968, 3010, 3023, 3029, 3032, 3039, 3050, 3058, 3072, 3082, 3098, 3117, 3123, 3124, 3133, 3528
Zero-point energy: 155.7 kcal/mol
Entropy at 298.15 K (vibrations below 60 cm^-1 counted as 60): 438.4 J/(mol K)
Rotational constants (GHz): 2.292, 0.779, 0.634